Enthalpies of homolysis of O=CCCCCBr, computed (gas phase, 298.15 K, ±0.4 kcal/mol):

bond,radicals formed,enthalpy of homolysis (kcal/mol)
C-H,O=CC[CH]CCBr + [H] (hydrogen atom),100.3
C-H,O=CCCC[CH]Br + [H] (hydrogen atom),98.5
C-H,O=CCC[CH]CBr + [H] (hydrogen atom),96.1
C-H,O=C[CH]CCCBr + [H] (hydrogen atom),91.0
C-C,[CH2]CCC=O + [CH2]Br,90.2
C-H,O=[C]CCCCBr + [H] (hydrogen atom),89.5
C-C,[CH2]CC=O + [CH2]CBr,87.4
C-C,[CH]=O (formyl radical) + [CH2]CCCBr,83.9
C-C,[CH2]C=O + [CH2]CCBr,83.3
C-Br,[CH2]CCCC=O + [Br] (bromine atom),71.8